Computed proton affinities (gas phase, 298.15 K, machine-learned potential, ±3 kJ/mol)

**CC(=O)Nc1ccc2cccc(C(N)=O)c2c1**

| ion formed | atom | proton affinity (kJ/mol) |
| --- | --- | --- |
| CC(=O)Nc1ccc2cccc(C(N)=[OH+])c2c1 | O | 932.4 |
| CC(=[OH+])Nc1ccc2cccc(C(N)=O)c2c1 | O | 926.1 |

**CC(=O)Nc1ccc2cccc(C)c2c1**

| ion formed | atom | proton affinity (kJ/mol) |
| --- | --- | --- |
| CC(=[OH+])Nc1ccc2cccc(C)c2c1 | O | 908.1 |

**CC(=O)Nc1ccc2cccc(C3CC3)c2c1**

| ion formed | atom | proton affinity (kJ/mol) |
| --- | --- | --- |
| CC(=[OH+])Nc1ccc2cccc(C3CC3)c2c1 | O | 910.2 |